**Bond lengths and angles of CC(=O)O[C@H](S)CC=O, computed (isolated molecules, atoms numbered as in the SMILES, hydrogens last)**

bond: length (Å)
C1-C2: 1.496
C2=O3: 1.204
C2-O4: 1.351
O4-C5: 1.429
C5-S6: 1.808
C5-C7: 1.510
C7-C8: 1.507
C8=O9: 1.205

angle: value (degrees)
C1-C2-O3: 126.0
C1-C2-O4: 110.9
O3-C2-O4: 123.2
C2-O4-C5: 115.3
O4-C5-S6: 112.6
O4-C5-C7: 105.9
S6-C5-C7: 109.3
C5-C7-C8: 112.7
C7-C8-O9: 124.2